Electron affinities of radicals (computed, gas phase, 298.15 K, machine-learned potential, ±1.9 kJ/mol)

| radical | anion | electron affinity (kJ/mol) |
| --- | --- | --- |
| CCCC(=N)[CH]C#N | CCCC(=N)[CH-]C#N | 230 |